## Proton affinities (computed, gas phase, 298.15 K, from a machine-learned potential, ±0.02 eV)

### CSC=CCC=O

ion formed	atom	proton affinity (eV)
CSC=CCC=[OH+]	O	8.654
C[SH+]C=CCC=O	S	8.645

### CSC=CCCc1ccccc1

ion formed	atom	proton affinity (eV)
C[SH+]C=CCCc1ccccc1	S	8.919

### CSC=CCF

ion formed	atom	proton affinity (eV)
C[SH+]C=CCF	S	8.565

### CSC=CCNC(C)=O

ion formed	atom	proton affinity (eV)
CSC=CCNC(C)=[OH+]	O	9.700
C[SH+]C=CCNC(C)=O	S	8.705